Geometry, computed (isolated molecules, Å, at the energy minimum)

**NC[C@H](O)/C=C/C(N)=O, C5H10N2O2**

Rotational constants (GHz): 3.206, 0.776, 0.726

19
NC[C@H](O)/C=C/C(N)=O C5H10N2O2
O 1.575 -2.573 0.662
N -0.040 -3.507 -0.613
H -0.100 3.248 0.351
N -1.141 1.720 1.295
H -1.563 1.385 -0.774
H -0.961 0.853 1.784
H 1.662 -0.089 0.394
O -0.829 1.382 -1.404
H 0.961 2.196 1.300
H 1.126 1.853 -1.176
C 0.133 -1.119 -0.562
C 0.643 -2.440 -0.110
H 0.316 -4.424 -0.419
C 0.327 1.381 -0.599
H -0.750 -1.072 -1.188
C 0.769 -0.001 -0.218
H -0.707 -3.390 -1.351
H -1.497 2.381 1.969
C 0.076 2.218 0.657

**NC[C@H](O)/C=C/CC(=O)O, C6H11NO3**

Rotational constants (GHz): 2.660, 0.609, 0.548

21
NC[C@H](O)/C=C/CC(=O)O C6H11NO3
H 1.164 0.616 -0.174
H -0.534 -0.163 -3.321
H -0.208 -2.033 0.514
O -0.033 1.982 1.900
H 0.360 -2.016 -2.076
C -0.293 -1.315 -1.552
H 0.719 0.465 -2.253
H 0.368 1.993 4.135
C -0.282 0.024 -2.279
O -1.598 -1.866 -1.617
C 0.830 -0.217 0.433
H 2.224 -0.089 2.074
H -2.184 -1.107 -1.494
C 1.148 -0.126 1.889
H 0.769 -0.988 2.437
H -1.546 1.644 -2.312
C 0.557 1.120 2.497
H -1.041 1.250 -0.811
N -1.327 0.869 -1.704
C 0.135 -1.214 -0.110
O 0.772 1.172 3.826

**NC/C=C\[C@H](O)CCl, C5H10ClNO**

Rotational constants (GHz): 3.420, 0.842, 0.732

18
NC/C=C\[C@H](O)CCl C5H10ClNO
Cl -0.533 3.314 1.191
H -2.204 1.660 1.290
H 0.115 -2.581 -1.169
C -0.370 0.624 0.860
H -1.277 1.399 -1.016
O -0.885 -0.604 1.344
H 0.066 0.166 -2.562
H 0.686 0.731 1.139
C 1.314 -0.919 -1.080
H -1.077 1.558 2.659
C -0.503 0.743 -0.637
H -0.435 -1.307 0.842
H 1.950 -0.472 -0.314
H 1.952 -1.156 -1.934
C 0.250 0.056 -1.500
H 1.414 -2.783 -0.215
N 0.698 -2.120 -0.482
C -1.160 1.692 1.586

**NC/C=C/[C@H](O)S, C4H9NOS**

Rotational constants (GHz): 4.150, 0.998, 0.859

16
NC/C=C/[C@H](O)S C4H9NOS
N -0.870 -0.233 -2.519
H 0.844 0.928 -2.515
O 1.133 0.742 2.109
C 0.616 0.240 -0.522
H 1.267 0.656 3.056
C 0.461 0.041 -2.005
H -1.251 -1.068 -2.095
H 1.619 0.449 -0.168
H 1.117 -0.776 -2.312
H -0.899 1.106 2.207
C -0.190 0.359 1.835
H -1.391 -0.026 0.056
S -0.682 -1.145 2.750
H 0.101 -1.976 2.051
H -1.501 0.525 -2.294
C -0.374 0.178 0.365

**NC/C=C\[C@H](O)S, C4H9NOS**

Rotational constants (GHz): 4.538, 1.190, 1.021

16
NC/C=C\[C@H](O)S C4H9NOS
S -1.071 -0.425 2.982
C -0.230 -0.132 1.410
N 1.376 0.054 -1.327
H -1.727 -0.496 -1.702
C -1.174 -0.541 0.308
H 2.125 0.655 -1.647
O 0.977 -0.861 1.378
H 0.154 1.644 -0.789
H -0.021 0.939 1.338
H -0.096 0.079 3.746
H 1.363 -0.663 0.504
H 1.368 -0.753 -1.939
H -0.129 1.108 -2.438
C -1.033 -0.132 -0.956
C 0.084 0.761 -1.425
H -1.966 -1.236 0.560